Bond dissociation enthalpies, computed (gas phase, 298.15 K, ±0.5 kcal/mol)

**CC(C)c1ccc(CO)s1**

bond  radicals formed                               bond dissociation enthalpy (kcal/mol)
C-C   methyl radical, [CH3] + C[CH]c1ccc(CO)s1      73.6
C-O   [CH2]c1ccc(C(C)C)s1 + hydroxyl radical, [OH]  78.5
C-H   CC(C)c1ccc([CH]O)s1 + hydrogen atom, [H]      82.8
C-H   C[C](C)c1ccc(CO)s1 + hydrogen atom, [H]       83.5
C-H   [CH2]C(C)c1ccc(CO)s1 + hydrogen atom, [H]     101.9
C-C   CC(C)c1cc[c]s1 + [CH2]O                       104.1
C-C   isopropyl radical, C[CH]C + OCc1cc[c]s1       106.2
O-H   CC(C)c1ccc(C[O])s1 + hydrogen atom, [H]       106.3
C-H   CC(C)c1c[c]c(CO)s1 + hydrogen atom, [H]       115.2
C-H   CC(C)c1[c]cc(CO)s1 + hydrogen atom, [H]       115.3

**CC(C)c1ccc(Cc2ccccc2)s1**

bond  radicals formed                                   bond dissociation enthalpy (kcal/mol)
C-C   methyl radical, [CH3] + C[CH]c1ccc(Cc2ccccc2)s1   73.5
C-H   CC(C)c1ccc([CH]c2ccccc2)s1 + hydrogen atom, [H]   78.7
C-H   C[C](C)c1ccc(Cc2ccccc2)s1 + hydrogen atom, [H]    82.7
C-C   [CH2]c1ccc(C(C)C)s1 + phenyl radical, [c]1ccccc1  87.5
C-C   CC(C)c1cc[c]s1 + benzyl radical, [CH2]c1ccccc1    95.5
C-H   [CH2]C(C)c1ccc(Cc2ccccc2)s1 + hydrogen atom, [H]  101.9
C-C   isopropyl radical, C[CH]C + [c]1ccc(Cc2ccccc2)s1  106.1
C-H   CC(C)c1ccc(Cc2c[c]ccc2)s1 + hydrogen atom, [H]    112.4
C-H   CC(C)c1ccc(Cc2[c]cccc2)s1 + hydrogen atom, [H]    112.6
C-H   CC(C)c1ccc(Cc2cc[c]cc2)s1 + hydrogen atom, [H]    112.9
C-H   CC(C)c1[c]cc(Cc2ccccc2)s1 + hydrogen atom, [H]    115.1
C-H   CC(C)c1c[c]c(Cc2ccccc2)s1 + hydrogen atom, [H]    115.1

**CCc1ccc(C(=O)O)s1**

bond  radicals formed                               bond dissociation enthalpy (kcal/mol)
C-C   methyl radical, [CH3] + [CH2]c1ccc(C(=O)O)s1  74.4
C-H   C[CH]c1ccc(C(=O)O)s1 + hydrogen atom, [H]     83.1
C-H   [CH2]Cc1ccc(C(=O)O)s1 + hydrogen atom, [H]    101.8
C-C   ethyl radical, [CH2]C + O=C(O)c1cc[c]s1       107.5
C-O   CCc1ccc([C]=O)s1 + hydroxyl radical, [OH]     107.7
O-H   CCc1ccc(C([O])=O)s1 + hydrogen atom, [H]      110.0
C-C   CCc1cc[c]s1 + O=[C]O                          111.8
C-H   CCc1[c]cc(C(=O)O)s1 + hydrogen atom, [H]      115.6
C-H   CCc1c[c]c(C(=O)O)s1 + hydrogen atom, [H]      116.5

**CCc1ccc(C=O)s1**

bond  radicals formed                            bond dissociation enthalpy (kcal/mol)
C-C   methyl radical, [CH3] + [CH2]c1ccc(C=O)s1  74.0
C-H   C[CH]c1ccc(C=O)s1 + hydrogen atom, [H]     82.6
C-H   CCc1ccc([C]=O)s1 + hydrogen atom, [H]      90.1
C-H   [CH2]Cc1ccc(C=O)s1 + hydrogen atom, [H]    101.9
C-C   CCc1cc[c]s1 + formyl radical, [CH]=O       105.0
C-C   ethyl radical, [CH2]C + O=Cc1cc[c]s1       107.6
C-H   CCc1[c]cc(C=O)s1 + hydrogen atom, [H]      115.6
C-H   CCc1c[c]c(C=O)s1 + hydrogen atom, [H]      115.8